# Geometry, calculated (gas phase, Å, at the energy minimum)

27
C11H15P
C 0.7991 -0.6830 -0.4960
H 2.6797 1.1744 -0.2174
C 0.5919 0.7082 -0.0793
H -0.1915 -5.3468 0.3195
C -0.8094 2.5526 0.6256
H -2.0897 -3.4598 -1.4885
H -1.7963 2.9396 0.8443
C -0.6684 1.2336 0.2222
C -0.1908 -4.2785 0.5351
C 0.2970 3.3961 0.7446
P 0.3180 -3.3591 -0.9756
H -1.1077 -3.1460 -2.9350
H 0.8560 5.4710 0.7185
C -1.1635 -3.7129 -2.0074
H -1.1799 -4.7736 -2.2573
H -1.1861 -3.9864 0.8742
C 1.5517 2.8770 0.4328
H 2.4249 3.5125 0.5081
H 0.3120 4.8894 2.2866
H -0.8617 5.1865 1.0090
C 0.1411 4.8148 1.2118
C -0.0970 -1.6796 -0.4411
H 1.7931 -0.9131 -0.8679
C 1.6961 1.5575 0.0237
H -1.5481 0.6117 0.1281
H 0.5257 -4.0924 1.3334
H -1.0964 -1.4937 -0.0520

Structure: Cc1ccc(/C=C/P(C)C)cc1